Computed bond lengths and angles (gas phase, atoms numbered as in the SMILES, hydrogens last)

O=C(CO)[C@H]1CCS[C@]1(NO)C(F)F

{"bond": "O1=C2", "length_angstrom": 1.215}
{"bond": "C2-C3", "length_angstrom": 1.507}
{"bond": "C3-O4", "length_angstrom": 1.396}
{"bond": "C2-C5", "length_angstrom": 1.510}
{"bond": "C5-C6", "length_angstrom": 1.539}
{"bond": "C6-C7", "length_angstrom": 1.521}
{"bond": "C7-S8", "length_angstrom": 1.815}
{"bond": "S8-C9", "length_angstrom": 1.823}
{"bond": "C9-N10", "length_angstrom": 1.464}
{"bond": "N10-O11", "length_angstrom": 1.437}
{"bond": "C9-C12", "length_angstrom": 1.527}
{"bond": "C12-F13", "length_angstrom": 1.355}
{"bond": "C12-F14", "length_angstrom": 1.363}
{"bond": "C9-C5", "length_angstrom": 1.548}
{"bond": "C3-H15", "length_angstrom": 1.095}
{"bond": "C3-H16", "length_angstrom": 1.095}
{"bond": "O4-H17", "length_angstrom": 0.967}
{"bond": "C5-H18", "length_angstrom": 1.091}
{"bond": "C6-H19", "length_angstrom": 1.087}
{"bond": "C6-H20", "length_angstrom": 1.092}
{"bond": "C7-H21", "length_angstrom": 1.087}
{"bond": "C7-H22", "length_angstrom": 1.087}
{"bond": "N10-H23", "length_angstrom": 1.014}
{"bond": "O11-H24", "length_angstrom": 0.960}
{"bond": "C12-H25", "length_angstrom": 1.088}

{"angle": "O1-C2-C3", "value_degrees": 120.0}
{"angle": "O1-C2-C5", "value_degrees": 122.7}
{"angle": "C3-C2-C5", "value_degrees": 117.2}
{"angle": "C2-C3-O4", "value_degrees": 111.6}
{"angle": "C2-C5-C6", "value_degrees": 108.5}
{"angle": "C2-C5-C9", "value_degrees": 112.6}
{"angle": "C6-C5-C9", "value_degrees": 107.2}
{"angle": "C5-C6-C7", "value_degrees": 107.0}
{"angle": "C6-C7-S8", "value_degrees": 105.5}
{"angle": "C7-S8-C9", "value_degrees": 94.3}
{"angle": "S8-C9-N10", "value_degrees": 106.9}
{"angle": "S8-C9-C12", "value_degrees": 107.5}
{"angle": "S8-C9-C5", "value_degrees": 107.9}
{"angle": "N10-C9-C12", "value_degrees": 106.4}

O=C(/C=C\F)Cc1ccc(Cl)cc1

{"bond": "O1=C2", "length_angstrom": 1.216}
{"bond": "C2-C3", "length_angstrom": 1.481}
{"bond": "C3=C4", "length_angstrom": 1.331}
{"bond": "C4-F5", "length_angstrom": 1.336}
{"bond": "C2-C6", "length_angstrom": 1.514}
{"bond": "C6-C7", "length_angstrom": 1.512}
{"bond": "C7:C8", "length_angstrom": 1.392}
{"bond": "C8:C9", "length_angstrom": 1.391}
{"bond": "C9:C10", "length_angstrom": 1.387}
{"bond": "C10-Cl11", "length_angstrom": 1.732}
{"bond": "C10:C12", "length_angstrom": 1.389}
{"bond": "C12:C13", "length_angstrom": 1.388}
{"bond": "C13:C7", "length_angstrom": 1.396}
{"bond": "C3-H14", "length_angstrom": 1.080}
{"bond": "C4-H15", "length_angstrom": 1.080}
{"bond": "C6-H16", "length_angstrom": 1.087}
{"bond": "C6-H17", "length_angstrom": 1.089}
{"bond": "C8-H18", "length_angstrom": 1.081}
{"bond": "C9-H19", "length_angstrom": 1.080}
{"bond": "C12-H20", "length_angstrom": 1.080}
{"bond": "C13-H21", "length_angstrom": 1.083}

{"angle": "O1-C2-C3", "value_degrees": 118.5}
{"angle": "O1-C2-C6", "value_degrees": 120.6}
{"angle": "C3-C2-C6", "value_degrees": 120.8}
{"angle": "C2-C3-C4", "value_degrees": 129.2}
{"angle": "C3-C4-F5", "value_degrees": 124.0}
{"angle": "C2-C6-C7", "value_degrees": 110.1}
{"angle": "C6-C7-C8", "value_degrees": 121.4}
{"angle": "C6-C7-C13", "value_degrees": 119.8}
{"angle": "C8-C7-C13", "value_degrees": 118.8}
{"angle": "C7-C8-C9", "value_degrees": 120.9}
{"angle": "C8-C9-C10", "value_degrees": 119.1}
{"angle": "C9-C10-Cl11", "value_degrees": 119.6}
{"angle": "C9-C10-C12", "value_degrees": 121.1}
{"angle": "Cl11-C10-C12", "value_degrees": 119.4}